Vibrations (calculated, isolated molecules, harmonic)

CN(C)[C@@H]1CC[C@@H](OCc2ccc[nH]2)C[C@@H](C(C)(C)C)C1, C18H32N2O

Harmonic vibrations (cm^-1): 18, 30, 48, 56, 64, 67, 102, 112, 137, 170, 194, 212, 225, 236, 242, 249, 262, 266, 280, 291, 311, 332, 347, 357, 362, 386, 388, 430, 436, 454, 498, 505, 508, 518, 537, 554, 593, 629, 648, 725, 751, 756, 807, 809, 836, 860, 876, 896, 897, 904, 934, 945, 950, 958, 967, 971, 982, 1017, 1032, 1039, 1048, 1049, 1060, 1061, 1068, 1080, 1108, 1114, 1119, 1131, 1140, 1141, 1166, 1190, 1194, 1211, 1230, 1240, 1260, 1262, 1270, 1278, 1282, 1302, 1306, 1308, 1323, 1330, 1353, 1362, 1382, 1387, 1391, 1394, 1401, 1404, 1410, 1418, 1426, 1431, 1445, 1446, 1472, 1475, 1482, 1485, 1486, 1488, 1491, 1495, 1498, 1503, 1505, 1509, 1512, 1512, 1514, 1520, 1524, 1525, 1619, 2938, 2953, 2984, 2992, 3022, 3022, 3023, 3026, 3029, 3031, 3031, 3045, 3047, 3067, 3071, 3075, 3076, 3084, 3092, 3095, 3099, 3100, 3102, 3110, 3115, 3116, 3116, 3128, 3242, 3256, 3275, 3674
Zero-point energy: 302.4 kcal/mol
Entropy at 298.15 K (vibrations below 60 cm^-1 counted as 60): 644.1 J/(mol K)
Rotational constants (GHz): 0.403, 0.192, 0.154

CN(C)[C@@H]1CC[C@@H](OCc2ccc[nH]2)C[C@H](C(C)(C)C)C1, C18H32N2O

Harmonic vibrations (cm^-1): 15, 25, 29, 38, 70, 78, 87, 109, 129, 159, 186, 213, 219, 232, 239, 253, 257, 261, 269, 285, 291, 301, 324, 350, 379, 389, 399, 429, 439, 446, 477, 504, 512, 520, 545, 582, 610, 629, 652, 723, 741, 768, 801, 820, 839, 850, 873, 890, 898, 902, 941, 947, 950, 958, 972, 978, 995, 1021, 1030, 1037, 1042, 1047, 1062, 1067, 1076, 1084, 1106, 1114, 1120, 1128, 1141, 1143, 1167, 1188, 1190, 1213, 1221, 1240, 1252, 1258, 1265, 1270, 1281, 1301, 1306, 1309, 1314, 1333, 1348, 1355, 1375, 1382, 1386, 1392, 1401, 1403, 1412, 1414, 1426, 1431, 1444, 1447, 1472, 1479, 1483, 1485, 1489, 1490, 1491, 1500, 1502, 1504, 1506, 1512, 1514, 1516, 1518, 1519, 1525, 1532, 1626, 2941, 2952, 2973, 2977, 3003, 3006, 3025, 3026, 3031, 3031, 3034, 3037, 3044, 3048, 3067, 3075, 3076, 3082, 3096, 3097, 3099, 3103, 3104, 3107, 3114, 3116, 3124, 3127, 3244, 3257, 3276, 3680
Zero-point energy: 302.1 kcal/mol
Entropy at 298.15 K (vibrations below 60 cm^-1 counted as 60): 647.5 J/(mol K)
Rotational constants (GHz): 0.484, 0.161, 0.135

CN(C)[C@@H]1CC[C@H](OCc2ccc[nH]2)C[C@H](C(C)(C)C)C1, C18H32N2O

Harmonic vibrations (cm^-1): 20, 29, 48, 57, 65, 70, 92, 107, 132, 153, 202, 206, 227, 238, 246, 249, 255, 263, 272, 284, 312, 323, 348, 356, 376, 388, 394, 423, 432, 470, 483, 503, 516, 533, 544, 564, 620, 629, 647, 726, 754, 766, 792, 811, 838, 866, 867, 877, 897, 918, 940, 944, 950, 951, 959, 972, 995, 1017, 1031, 1037, 1043, 1047, 1057, 1064, 1074, 1082, 1102, 1114, 1121, 1122, 1141, 1149, 1165, 1188, 1193, 1198, 1225, 1244, 1257, 1261, 1267, 1270, 1278, 1306, 1308, 1311, 1318, 1329, 1353, 1367, 1379, 1382, 1390, 1396, 1402, 1403, 1407, 1412, 1414, 1431, 1444, 1446, 1472, 1474, 1483, 1487, 1487, 1490, 1492, 1492, 1498, 1504, 1506, 1510, 1513, 1513, 1516, 1524, 1524, 1530, 1619, 2943, 2955, 2983, 2992, 3000, 3025, 3026, 3030, 3033, 3036, 3037, 3038, 3042, 3066, 3074, 3081, 3084, 3085, 3094, 3098, 3100, 3102, 3106, 3110, 3115, 3117, 3123, 3126, 3239, 3256, 3276, 3673
Zero-point energy: 302.4 kcal/mol
Entropy at 298.15 K (vibrations below 60 cm^-1 counted as 60): 645.9 J/(mol K)
Rotational constants (GHz): 0.437, 0.185, 0.146